Computed enthalpies of homolysis (isolated molecules, 298.15 K, machine-learned potential, ±2 kJ/mol):

**[N-]=[N+]=CC(=O)CC1CO1**

| bond | radicals formed | enthalpy of homolysis (kJ/mol) |
| --- | --- | --- |
| C-C | [CH]=[N+]=[N-] + O=[C]CC1CO1 | 373.2 |
| C-C | [N-]=[N+]=C[C]=O + [CH2]C1CO1 | 337.1 |
| C-C | [CH2]C(=O)C=[N+]=[N-] + [CH]1CO1 | 377.7 |
| C-H | [N-]=[N+]=[C]C(=O)CC1CO1 + [H] | 439.3 |
| C-H | [N-]=[N+]=CC(=O)[CH]C1CO1 + [H] | 387.1 |
| C-H | [N-]=[N+]=CC(=O)C[C]1CO1 + [H] | 426.4 |
| C-H | [N-]=[N+]=CC(=O)CC1[CH]O1 + [H] | 434.9 |

**NC1CCC(CO)CC1**

| bond | radicals formed | enthalpy of homolysis (kJ/mol) |
| --- | --- | --- |
| C-N | [NH2] + OCC1CC[CH]CC1 | 363.1 |
| C-C | NC1CC[CH]CC1 + [CH2]O | 359.6 |
| C-O | [CH2]C1CCC(N)CC1 + [OH] | 393.9 |
| N-H | [NH]C1CCC(CO)CC1 + [H] | 421.1 |
| C-H | N[C]1CCC(CO)CC1 + [H] | 381.4 |
| C-H | NC1[CH]CC(CO)CC1 + [H] | 418.3 |
| C-H | NC1C[CH]C(CO)CC1 + [H] | 414.7 |
| C-H | NC1CC[C](CO)CC1 + [H] | 408.3 |
| C-H | NC1CCC([CH]O)CC1 + [H] | 398.2 |
| O-H | NC1CCC(C[O])CC1 + [H] | 436.9 |

**COC(=N)CP(C)C**

| bond | radicals formed | enthalpy of homolysis (kJ/mol) |
| --- | --- | --- |
| C-O | [CH3] + CP(C)CC(=N)[O] | 325.0 |
| C-O | C[O] + CP(C)C[C]=N | 410.3 |
| C-C | CO[C]=N + [CH2]P(C)C | 378.1 |
| C-P | [CH2]C(=N)OC + C[P]C | 284.9 |
| C-P | COC(=N)C[P]C + [CH3] | 314.0 |
| C-H | [CH2]OC(=N)CP(C)C + [H] | 414.1 |
| N-H | COC(=[N])CP(C)C + [H] | 410.9 |
| C-H | COC(=N)[CH]P(C)C + [H] | 385.2 |
| C-H | [CH2]P(C)CC(=N)OC + [H] | 409.4 |

**C1CC2CNCC2O1**

| bond | radicals formed | enthalpy of homolysis (kJ/mol) |
| --- | --- | --- |
| C-H | [CH]1CC2CNCC2O1 + [H] | 393.5 |
| C-H | [CH]1COC2CNCC12 + [H] | 412.8 |
| C-H | C1C[C]2CNCC2O1 + [H] | 425.3 |
| C-H | [CH]1NCC2OCCC12 + [H] | 387.6 |
| N-H | C1CC2C[N]CC2O1 + [H] | 395.1 |
| C-H | [CH]1NCC2CCOC12 + [H] | 387.2 |
| C-H | C1CC2CNC[C]2O1 + [H] | 408.1 |